# Bond dissociation enthalpy by substituent (computed, gas phase, 298.15 K, ±0.5 kcal/mol)

| substituent | molecule | product | bond dissociation enthalpy (kcal/mol) |
| --- | --- | --- | --- |
| aminomethyl | NCc1cccc(-c2ccccc2)n1 | NCc1c[c]cc(-c2ccccc2)n1 + [H] | 111.8 |
| H | 2-phenylpyridine (c1ccc(-c2ccccn2)cc1) | [c]1ccnc(-c2ccccc2)c1 + [H] | 111.9 |
| hydroxymethyl | OCc1cccc(-c2ccccc2)n1 | OCc1c[c]cc(-c2ccccc2)n1 + [H] | 112.2 |
| formyl | O=Cc1cccc(-c2ccccc2)n1 | O=Cc1c[c]cc(-c2ccccc2)n1 + [H] | 112.2 |
| methoxy | COc1cccc(-c2ccccc2)n1 | COc1c[c]cc(-c2ccccc2)n1 + [H] | 112.4 |

| substituent | molecule | product | bond dissociation enthalpy (kcal/mol) |
| --- | --- | --- | --- |
| carboxy | CC(=O)OC(CCCO)C(=O)O | CC(=O)O[C](CCCO)C(=O)O + [H] | 93.8 |
| hydroxy | CC(=O)OC(O)CCCO | CC(=O)O[C](O)CCCO + [H] | 97.4 |
| H | CC(=O)OCCCCO | CC(=O)O[CH]CCCO + [H] | 97.4 |
| nitro | CC(=O)OC(CCCO)[N+](=O)[O-] | CC(=O)O[C](CCCO)[N+](=O)[O-] + [H] | 98.1 |
| cyclopropyl | CC(=O)OC(CCCO)C1CC1 | CC(=O)O[C](CCCO)C1CC1 + [H] | 100.2 |

| substituent | molecule | product | bond dissociation enthalpy (kcal/mol) |
| --- | --- | --- | --- |
| ethyl | CCc1nc(C(C)=O)co1 | CCc1nc(C(C)=O)[c]o1 + [H] | 122.0 |
| methyl | CC(=O)c1coc(C)n1 | CC(=O)c1[c]oc(C)n1 + [H] | 122.1 |
| acetyl | CC(=O)c1coc(C(C)=O)n1 | CC(=O)c1[c]oc(C(C)=O)n1 + [H] | 122.4 |
| chloro | CC(=O)c1coc(Cl)n1 | CC(=O)c1[c]oc(Cl)n1 + [H] | 122.9 |
| acetamido | CC(=O)Nc1nc(C(C)=O)co1 | CC(=O)Nc1nc(C(C)=O)[c]o1 + [H] | 123.3 |